Reaction enthalpies from bond strengths (computed, gas phase, 298.15 K, bond dissociation enthalpies in kJ/mol, ±2 kJ/mol)

C=Cc1csc(CN)n1 + N -> C=Cc1csc(N)n1 + CN: ΔH 21.3 kJ/mol
  broken: C-C in C=Cc1csc(CN)n1 402.6, N-H in N 448.6
  formed: C-N in C=Cc1csc(N)n1 442.1, C-H in CN 387.8